Conformers, computed (isolated molecules, atoms numbered as in the SMILES, hydrogens last, machine-learned potential, ±0.4 kJ/mol)

FC(F)(F)/C=C/C=C/C1CC1:

conformer: shape | energy above the lowest (kJ/mol)
- 1: F1-C2-C5-C6 120°; C5-C6-C7-C8 180°; C7-C8-C9-C10 17° | 0.0
- 2: F1-C2-C5-C6 121°; C5-C6-C7-C8 -180°; C7-C8-C9-C10 -36° | 0.8
- 3: F1-C2-C5-C6 -120°; C5-C6-C7-C8 -33°; C7-C8-C9-C10 -90° | 12.0
- 4: F1-C2-C5-C6 -123°; C5-C6-C7-C8 31°; C7-C8-C9-C10 -25° | 14.1

FC(F)(F)/C=C/C=C\C1CC1:

- 1: F1-C2-C5-C6 -1°; C5-C6-C7-C8 -179°; C7-C8-C9-C10 -76° | 0.0
- 2: F1-C2-C5-C6 121°; C5-C6-C7-C8 -180°; C7-C8-C9-C10 36° | 4.4
- 3: F1-C2-C5-C6 -2°; C5-C6-C7-C8 -31°; C7-C8-C9-C10 -121° | 10.6
- 4: F1-C2-C5-C6 -118°; C5-C6-C7-C8 -66°; C7-C8-C9-C10 -13° | 25.7

FC(F)(F)/C=C\C=C/C1CC1:

- 1: F1-C2-C5-C6 -99°; C5-C6-C7-C8 -179°; C7-C8-C9-C10 78° | 0.0
- 2: F1-C2-C5-C6 -15°; C5-C6-C7-C8 -56°; C7-C8-C9-C10 -153° | 4.3
- 3: F1-C2-C5-C6 -121°; C5-C6-C7-C8 180°; C7-C8-C9-C10 36° | 6.8

FC(F)(F)/C=C/C=C/Cc1ccccc1:

- 1: F1-C2-C5-C6 -120°; C5-C6-C7-C8 -180°; C7-C8-C9-C10 0°; C8-C9-C10-C11 -89° | 0.0
- 2: F1-C2-C5-C6 -2°; C5-C6-C7-C8 -180°; C7-C8-C9-C10 120°; C8-C9-C10-C11 115° | 1.6
- 3: F1-C2-C5-C6 -2°; C5-C6-C7-C8 178°; C7-C8-C9-C10 -122°; C8-C9-C10-C11 57° | 1.6
- 4: F1-C2-C5-C6 -121°; C5-C6-C7-C8 -179°; C7-C8-C9-C10 120°; C8-C9-C10-C11 -77° | 1.9
- 5: F1-C2-C5-C6 -2°; C5-C6-C7-C8 -36°; C7-C8-C9-C10 -3°; C8-C9-C10-C11 -87° | 13.0

FC(F)(F)/C=C\C=C/Cc1ccccc1:

- 1: F1-C2-C5-C6 61°; C5-C6-C7-C8 178°; C7-C8-C9-C10 -114°; C8-C9-C10-C11 -122° | 0.0
- 2: F1-C2-C5-C6 59°; C5-C6-C7-C8 179°; C7-C8-C9-C10 -110°; C8-C9-C10-C11 58° | 0.0
- 3: F1-C2-C5-C6 6°; C5-C6-C7-C8 -178°; C7-C8-C9-C10 -119°; C8-C9-C10-C11 67° | 3.0

FC(F)(F)/C=C/C=C/S:

- 1: F1-C2-C5-C6 0°; C5-C6-C7-C8 180°; C7-C8-S9-H14 0° | 0.0
- 2: F1-C2-C5-C6 0°; C5-C6-C7-C8 -180°; C7-C8-S9-H14 179° | 1.1
- 3: F1-C2-C5-C6 1°; C5-C6-C7-C8 -32°; C7-C8-S9-H14 -4° | 12.9